## Calculated enthalpies of isomers of C4H3N5O3S2 (isolated molecules, 298.15 K, machine-learned potential, ±0.6 kcal/mol)

| isomer | relative enthalpy (kcal/mol) |
| --- | --- |
| Nc1cnc(S(=O)(=O)c2nnsn2)o1 | 0.0 |
| O=S(=O)(Nc1nnno1)c1cscn1 | 3.4 |
| O=S(=O)(Nc1cscn1)c1nnno1 | 11.4 |